Tautomeric equilibria (computed, gas phase, 298.15 K, machine-learned potential, ±0.018 eV)

tautomer A: tautomer B, ΔH (A to B) (eV), ΔG (A to B) (eV)
- C1CCSc2nn[nH]c2CC1: C1CCSc2n[nH]nc2CC1, -0.151, -0.148
- C1CCSc2nn[nH]c2CC1: C1CCSc2[nH]nnc2CC1, -0.037, -0.038
- C1CCc2nn[nH]c2CC1: C1CCc2n[nH]nc2CC1, -0.187, -0.183
- C1CNc2n[nH]nc2C1: C1CNc2nn[nH]c2C1, 0.220, 0.223
- C1CNc2n[nH]nc2C1: C1CNc2[nH]nnc2C1, 0.270, 0.269
- C1CNc2n[nH]nc2C1: C1CN=C2NNN=C2C1, 0.991, 0.991
- C1CNc2nonc2C1: C1CN=C2NON=C2C1, 0.906, 0.898